Bond strengths, computed (gas phase, 298.15 K, ±2 kJ/mol):

C=C(C)C=CC1CC1C#N

| bond | radicals formed | bond dissociation enthalpy (kJ/mol) |
| --- | --- | --- |
| C-H | [CH2]C(=C)C=CC1CC1C#N + [H] | 381 |
| C-C | C=[C]C=CC1CC1C#N + [CH3] | 385 |
| C-H | C=C(C)C=C[C]1CC1C#N + [H] | 387 |
| C-H | C=C(C)C=CC1C[C]1C#N + [H] | 431 |
| C-H | C=C(C)[C]=CC1CC1C#N + [H] | 434 |
| C-H | C=C(C)C=[C]C1CC1C#N + [H] | 455 |
| C-H | C=C(C)C=CC1[CH]C1C#N + [H] | 462 |
| C-C | [CH]=CC(=C)C + N#CC1[CH]C1 | 470 |
| C-H | [CH]=C(C)C=CC1CC1C#N + [H] | 473 |
| C-C | C=[C]C + [CH]=CC1CC1C#N | 484 |
| C-C | C=C(C)C=CC1[CH]C1 + [C]#N | 545 |

C=CCC(CC=O)C1CCC1

| bond | radicals formed | bond dissociation enthalpy (kJ/mol) |
| --- | --- | --- |
| C-C | [CH2]C=C + O=CC[CH]C1CCC1 | 308 |
| C-C | C=CC[CH]C1CCC1 + [CH2]C=O | 342 |
| C-C | [CH2]C(CC=C)C1CCC1 + [CH]=O | 350 |
| C-H | C=C[CH]C(CC=O)C1CCC1 + [H] | 359 |
| C-H | C=CCC(C[C]=O)C1CCC1 + [H] | 373 |
| C-C | C=CC[CH]CC=O + [CH]1CCC1 | 377 |
| C-H | C=CCC([CH]C=O)C1CCC1 + [H] | 377 |
| C-H | C=CC[C](CC=O)C1CCC1 + [H] | 406 |
| C-H | C=CCC(CC=O)[C]1CCC1 + [H] | 411 |
| C-H | C=CCC(CC=O)C1C[CH]C1 + [H] | 419 |
| C-H | C=CCC(CC=O)C1[CH]CC1 + [H] | 421 |
| C-C | [CH]=C + [CH2]C(CC=O)C1CCC1 | 422 |
| C-H | C=[C]CC(CC=O)C1CCC1 + [H] | 448 |
| C-H | [CH]=CCC(CC=O)C1CCC1 + [H] | 466 |